**Bonds broken and formed (calculated, isolated molecules, 298.15 K, bond dissociation enthalpies in kJ/mol, ±2 kJ/mol)**

CN(C)CC#CCO + [H][H] (hydrogen) → O (water) + CC#CCN(C)C
Broken: O-C in CN(C)CC#CCO 336.4, H-H in [H][H] (hydrogen) 435.4
Formed: O-H in O (water) 496.4, C-H in CC#CCN(C)C 380.3
ΔH = 771.8 - 876.7 = -104.9 kJ/mol

CC(=O)OC1CC(C#N)C(=O)O1 + BrBr (bromine) → CC(=O)OBr + N#CC1CC(Br)OC1=O
Broken: O-C in CC(=O)OC1CC(C#N)C(=O)O1 383.1, Br-Br in BrBr (bromine) 192.5
Formed: O-Br in CC(=O)OBr 177.8, C-Br in N#CC1CC(Br)OC1=O 285.7
ΔH = 575.6 - 463.5 = 112.1 kJ/mol